Bond lengths and angles, calculated (gas phase, atoms numbered as in the SMILES, hydrogens last):

C[S@](=O)[C@](N)(O)CS:

bond: length (Å)
C1-S2: 1.792
S2=O3: 1.500
S2-C4: 1.870
C4-N5: 1.441
C4-O6: 1.396
C4-C7: 1.514
C7-S8: 1.809
C1-H9: 1.088
C1-H10: 1.087
C1-H11: 1.088
N5-H12: 1.014
N5-H13: 1.014
O6-H14: 0.976
C7-H15: 1.090
C7-H16: 1.087
S8-H17: 1.338

angle: value (degrees)
C1-S2-O3: 105.6
C1-S2-C4: 98.1
O3-S2-C4: 99.1
S2-C4-N5: 103.1
S2-C4-O6: 105.7
S2-C4-C7: 114.8
N5-C4-O6: 114.9
N5-C4-C7: 110.5
O6-C4-C7: 108.0
C4-C7-S8: 113.5

CS[C@H](C#N)C[Si](C)(C)C:

bond: length (Å)
C1-S2: 1.800
S2-C3: 1.818
C3-C4: 1.464
C4#N5: 1.157
C3-C6: 1.530
C6-Si7: 1.895
Si7-C8: 1.869
Si7-C9: 1.866
Si7-C10: 1.863
C1-H11: 1.087
C1-H12: 1.088
C1-H13: 1.088
C3-H14: 1.091
C6-H15: 1.093
C6-H16: 1.093
C8-H17: 1.091
C8-H18: 1.091
C8-H19: 1.091
C9-H20: 1.091
C9-H21: 1.091
C9-H22: 1.091
C10-H23: 1.091
C10-H24: 1.090
C10-H25: 1.091

angle: value (degrees)
C1-S2-C3: 100.0
S2-C3-C4: 109.8
S2-C3-C6: 109.1
C4-C3-C6: 112.4
C3-C4-N5: 178.9
C3-C6-Si7: 116.0
C6-Si7-C8: 108.5
C6-Si7-C9: 107.1
C6-Si7-C10: 110.7
C8-Si7-C9: 110.3
C8-Si7-C10: 110.4
C9-Si7-C10: 109.9

C#CC[C@H](O)CC(=O)CC(C)=O:

bond: length (Å)
C1#C2: 1.205
C2-C3: 1.460
C3-C4: 1.524
C4-O5: 1.415
C4-C6: 1.519
C6-C7: 1.504
C7=O8: 1.215
C7-C9: 1.517
C9-C10: 1.527
C10-C11: 1.501
C10=O12: 1.209
C1-H13: 1.061
C3-H14: 1.090
C3-H15: 1.091
C4-H16: 1.095
O5-H17: 0.963
C6-H18: 1.094
C6-H19: 1.095
C9-H20: 1.087
C9-H21: 1.087
C11-H22: 1.085
C11-H23: 1.091
C11-H24: 1.090

angle: value (degrees)
C1-C2-C3: 177.8
C2-C3-C4: 112.3
C3-C4-O5: 106.0
C3-C4-C6: 111.8
O5-C4-C6: 111.2
C4-C6-C7: 112.9
C6-C7-O8: 122.9
C6-C7-C9: 116.4
O8-C7-C9: 120.6
C7-C9-C10: 107.0
C9-C10-C11: 116.0
C9-C10-O12: 120.6
C11-C10-O12: 123.3

COC(=O)c1cccc(NCBr)c1:

bond: length (Å)
C1-O2: 1.431
O2-C3: 1.341
C3=O4: 1.207
C3-C5: 1.487
C5:C6: 1.395
C6:C7: 1.387
C7:C8: 1.391
C8:C9: 1.396
C9-N10: 1.399
N10-C11: 1.393
C11-Br12: 2.018
C9:C13: 1.394
C13:C5: 1.389
C1-H14: 1.084
C1-H15: 1.087
C1-H16: 1.087
C6-H17: 1.078
C7-H18: 1.080
C8-H19: 1.080
N10-H20: 1.006
C11-H21: 1.081
C11-H22: 1.083
C13-H23: 1.082

angle: value (degrees)
C1-O2-C3: 114.2
O2-C3-O4: 123.2
O2-C3-C5: 112.5
O4-C3-C5: 124.2
C3-C5-C6: 122.3
C3-C5-C13: 117.1
C6-C5-C13: 120.6
C5-C6-C7: 118.8
C6-C7-C8: 121.1
C7-C8-C9: 119.9
C8-C9-N10: 122.3
C8-C9-C13: 119.2
N10-C9-C13: 118.4
C9-N10-C11: 122.5

CO[C@H](C=O)/C=C/[S@@](C)=O:

bond: length (Å)
C1-O2: 1.417
O2-C3: 1.405
C3-C4: 1.526
C4=O5: 1.203
C3-C6: 1.496
C6=C7: 1.329
C7-S8: 1.774
S8-C9: 1.799
S8=O10: 1.480
C1-H11: 1.093
C1-H12: 1.085
C1-H13: 1.092
C3-H14: 1.096
C4-H15: 1.106
C6-H16: 1.085
C7-H17: 1.082
C9-H18: 1.087
C9-H19: 1.088
C9-H20: 1.089

angle: value (degrees)
C1-O2-C3: 111.8
O2-C3-C4: 110.0
O2-C3-C6: 110.0
C4-C3-C6: 107.6
C3-C4-O5: 124.1
C3-C6-C7: 123.4
C6-C7-S8: 118.6
C7-S8-C9: 95.7
C7-S8-O10: 107.3
C9-S8-O10: 107.0

CO[C@H](C=O)/C=C\[S@](C)=O:

bond: length (Å)
C1-O2: 1.416
O2-C3: 1.406
C3-C4: 1.522
C4=O5: 1.204
C3-C6: 1.501
C6=C7: 1.332
C7-S8: 1.776
S8-C9: 1.795
S8=O10: 1.481
C1-H11: 1.085
C1-H12: 1.093
C1-H13: 1.092
C3-H14: 1.099
C4-H15: 1.102
C6-H16: 1.084
C7-H17: 1.084
C9-H18: 1.087
C9-H19: 1.088
C9-H20: 1.088

angle: value (degrees)
C1-O2-C3: 112.3
O2-C3-C4: 106.4
O2-C3-C6: 112.4
C4-C3-C6: 111.0
C3-C4-O5: 122.8
C3-C6-C7: 125.2
C6-C7-S8: 123.6
C7-S8-C9: 95.9
C7-S8-O10: 105.8
C9-S8-O10: 107.0